## Enthalpies of isomers of C6H5F3N2O2S (calculated, isolated molecules, 298.15 K, from a machine-learned potential, ±3 kJ/mol)

isomer	ΔH relative to the lowest isomer listed (kJ/mol)
CS(=O)(=O)c1nccc(C(F)(F)F)n1	6
CS(=O)(=O)c1cnc(C(F)(F)F)nc1	0